# Conformers, computed (gas phase, atoms numbered as in the SMILES, hydrogens last, machine-learned potential, ±0.004 eV)

## C[S@](=O)CNC(=O)C[S@](C)=O

conformer	shape	energy above the lowest (eV)
1	C1-S2-C4-N5 57°; S2-C4-N5-C6 -105°; C4-N5-C6-O7 1°; N5-C6-C8-S9 52°; C6-C8-S9-C10 54°; hydrogen bond N5-H···O11 2.01 Å	0.000
2	C1-S2-C4-N5 -65°; S2-C4-N5-C6 -86°; C4-N5-C6-O7 -9°; N5-C6-C8-S9 -57°; C6-C8-S9-C10 176°; hydrogen bond N5-H···O11 2.02 Å	0.077
3	C1-S2-C4-N5 -73°; S2-C4-N5-C6 103°; C4-N5-C6-O7 -5°; N5-C6-C8-S9 -49°; C6-C8-S9-C10 177°; hydrogen bond N5-H···O11 1.99 Å	0.088

## C[S@@](=O)CC(=O)NC[S@](C)=O

conformer	shape	energy above the lowest (eV)
1	C1-S2-C4-C5 -54°; S2-C4-C5-O6 130°; C4-C5-N7-C8 176°; C5-N7-C8-S9 105°; N7-C8-S9-C10 -74°; hydrogen bond N7-H···O3 1.94 Å	0.000
2	C1-S2-C4-C5 -175°; S2-C4-C5-O6 -128°; C4-C5-N7-C8 -158°; C5-N7-C8-S9 82°; N7-C8-S9-C10 75°; hydrogen bond N7-H···O3 1.97 Å	0.023
3	C1-S2-C4-C5 -178°; S2-C4-C5-O6 -137°; C4-C5-N7-C8 -177°; C5-N7-C8-S9 89°; N7-C8-S9-C10 -180°; hydrogen bond N7-H···O3 2.01 Å	0.079

## C=C[C@H](OC/C=C/c1ccc(C#N)cc1)P(C)C

conformer	shape	energy above the lowest (eV)
1	C1-C2-C3-O4 14°; C2-C3-O4-C5 81°; C3-O4-C5-C6 -178°; O4-C5-C6-C7 126°; C6-C7-C8-C9 10°	0.000
2	C1-C2-C3-O4 -131°; C2-C3-O4-C5 68°; C3-O4-C5-C6 69°; O4-C5-C6-C7 -121°; C6-C7-C8-C9 -3°	0.007
3	C1-C2-C3-O4 13°; C2-C3-O4-C5 83°; C3-O4-C5-C6 -171°; O4-C5-C6-C7 -117°; C6-C7-C8-C9 -160°	0.008
4	C1-C2-C3-O4 -130°; C2-C3-O4-C5 68°; C3-O4-C5-C6 69°; O4-C5-C6-C7 -122°; C6-C7-C8-C9 -179°	0.012
5	C1-C2-C3-O4 6°; C2-C3-O4-C5 154°; C3-O4-C5-C6 -71°; O4-C5-C6-C7 123°; C6-C7-C8-C9 13°	0.054

## C=C[C@H](OC/C=C\c1ccc(C#N)cc1)P(C)C

conformer	shape	energy above the lowest (eV)
1	C1-C2-C3-O4 16°; C2-C3-O4-C5 76°; C3-O4-C5-C6 -173°; O4-C5-C6-C7 -99°; C6-C7-C8-C9 -145°	0.000
2	C1-C2-C3-O4 -131°; C2-C3-O4-C5 67°; C3-O4-C5-C6 180°; O4-C5-C6-C7 -96°; C6-C7-C8-C9 -144°	0.027
3	C1-C2-C3-O4 16°; C2-C3-O4-C5 79°; C3-O4-C5-C6 163°; O4-C5-C6-C7 25°; C6-C7-C8-C9 -133°	0.074
4	C1-C2-C3-O4 -128°; C2-C3-O4-C5 51°; C3-O4-C5-C6 58°; O4-C5-C6-C7 39°; C6-C7-C8-C9 -148°	0.082

## N#C[C@H]1CC[C@H]2C[C@H](C(N)=O)C[C@H]2C1

conformer	shape	energy above the lowest (eV)
1	C7-C8-C9-N10 140°; C8-C9-N10-H24 173°; C2 on C3 axial; C7 on C6 equatorial; C12 on C13 axial	0.000
2	C7-C8-C9-N10 89°; C8-C9-N10-H24 -1°	0.115
3	C7-C8-C9-N10 -79°; C8-C9-N10-H24 -18°; C2 on C3 axial; C7 on C6 equatorial; C12 on C13 axial	0.119

## N#C[C@H]1CC[C@H]2C[C@@H](C(N)=O)C[C@H]2C1

conformer	shape	energy above the lowest (eV)
1	C7-C8-C9-N10 -145°; C8-C9-N10-H24 -176°; C2 on C3 equatorial; C7 on C6 axial; C12 on C13 equatorial	0.000
2	C7-C8-C9-N10 179°; C8-C9-N10-H24 -18°; C2 on C3 axial; C7 on C6 equatorial; C12 on C13 axial	0.046
3	C7-C8-C9-N10 98°; C8-C9-N10-H24 14°; C2 on C3 axial; C7 on C6 equatorial; C12 on C13 axial	0.093